Computed electron affinities of radicals (isolated molecules, 298.15 K, ±0.6 kcal/mol)

radical                      anion                         electron affinity (kcal/mol)
[CH2]C(=O)NN1CCN(C(C)=O)CC1  [CH2-]C(=O)NN1CCN(C(C)=O)CC1  44.2
[CH2]C(=O)N1CCN(NC(C)=O)CC1  [CH2-]C(=O)N1CCN(NC(C)=O)CC1  45.9
CC(=O)[N]N1CCN(C(C)=O)CC1    CC(=O)[N-]N1CCN(C(C)=O)CC1    50.8